**Calculated bonds broken and formed (isolated molecules, 298.15 K, bond dissociation enthalpies in kJ/mol, machine-learned potential, ±3 kJ/mol)**

C=CC(NC=Cc1ccc(OC)cc1)C(C)C + Br → CC(C)Br + C=CCNC=Cc1ccc(OC)cc1: ΔH 17.1 kJ/mol
  broken: C-C in C=CC(NC=Cc1ccc(OC)cc1)C(C)C 270.6, Br-H in Br 364.7
  formed: C-Br in CC(C)Br 297.8, C-H in C=CCNC=Cc1ccc(OC)cc1 320.4